# Bond strengths (computed, isolated molecules, 298.15 K, some bonds left out, machine-learned potential, ±2 kJ/mol)

## C#CCCC(O)=CC(F)F

bond	radicals formed	bond dissociation enthalpy (kJ/mol)
C-C	[C]#C + [CH2]CC(O)=CC(F)F	525.6
C-C	C#C[CH2] + [CH2]C(O)=CC(F)F	282.4
C-C	C#CC[CH2] + O[C]=CC(F)F	433.0
C-O	C#CCC[C]=CC(F)F + hydroxyl radical ([OH])	462.1
C-C	[CH]=C(O)CCC#C + F[CH]F	451.4
C-F	C#CCCC(O)=C[CH]F + fluorine atom ([F])	439.1
C-H	[C]#CCCC(O)=CC(F)F + hydrogen atom ([H])	557.3
C-H	C#C[CH]CC(O)=CC(F)F + hydrogen atom ([H])	375.8
C-H	C#CC[CH]C(O)=CC(F)F + hydrogen atom ([H])	382.0
O-H	C#CCCC([O])=CC(F)F + hydrogen atom ([H])	360.8
C-H	C#CCCC(O)=[C]C(F)F + hydrogen atom ([H])	478.6
C-H	C#CCCC(O)=C[C](F)F + hydrogen atom ([H])	386.8

## C#CCCC(O)=CCC#N

bond	radicals formed	bond dissociation enthalpy (kJ/mol)
C-C	[C]#C + [CH2]CC(O)=CCC#N	527.9
C-C	C#C[CH2] + [CH2]C(O)=CCC#N	280.7
C-C	C#CC[CH2] + N#CCC=[C]O	437.3
C-O	C#CCC[C]=CCC#N + hydroxyl radical ([OH])	464.0
C-C	[CH]=C(O)CCC#C + [CH2]C#N	404.2
C-C	C#CCCC(O)=C[CH2] + [C]#N	440.3
C-H	[C]#CCCC(O)=CCC#N + hydrogen atom ([H])	559.1
C-H	C#C[CH]CC(O)=CCC#N + hydrogen atom ([H])	375.9
C-H	C#CC[CH]C(O)=CCC#N + hydrogen atom ([H])	378.1
O-H	C#CCCC([O])=CCC#N + hydrogen atom ([H])	351.6
C-H	C#CCCC(O)=[C]CC#N + hydrogen atom ([H])	473.7
C-H	C#CCCC(O)=C[CH]C#N + hydrogen atom ([H])	329.6

## C#CCCC(O)=CCO

bond	radicals formed	bond dissociation enthalpy (kJ/mol)
C-C	[C]#C + [CH2]CC(O)=CCO	526.0
C-C	C#C[CH2] + [CH2]C(O)=CCO	276.8
C-C	C#CC[CH2] + O[C]=CCO	438.1
C-O	C#CCC[C]=CCO + hydroxyl radical ([OH])	465.3
C-C	[CH]=C(O)CCC#C + [CH2]O	426.8
C-O	C#CCCC(O)=C[CH2] + hydroxyl radical ([OH])	336.8
C-H	[C]#CCCC(O)=CCO + hydrogen atom ([H])	557.4
C-H	C#C[CH]CC(O)=CCO + hydrogen atom ([H])	374.9
C-H	C#CC[CH]C(O)=CCO + hydrogen atom ([H])	366.8
O-H	C#CCCC([O])=CCO + hydrogen atom ([H])	350.8
C-H	C#CCCC(O)=[C]CO + hydrogen atom ([H])	467.7
C-H	C#CCCC(O)=C[CH]O + hydrogen atom ([H])	339.9
O-H	C#CCCC(O)=CC[O] + hydrogen atom ([H])	433.9

## C=C(C)C=C(O)Cc1ccc(C)cc1

bond	radicals formed	bond dissociation enthalpy (kJ/mol)
C-C	C=[C]C=C(O)Cc1ccc(C)cc1 + methyl radical ([CH3])	375.8
C-C	C=[C]C + [CH]=C(O)Cc1ccc(C)cc1	479.7
C-O	C=C(C)C=[C]Cc1ccc(C)cc1 + hydroxyl radical ([OH])	454.2
C-C	C=C(C)C=[C]O + [CH2]c1ccc(C)cc1	373.9
C-C	[CH2]C(O)=CC(=C)C + Cc1cc[c]cc1	364.3
C-C	C=C(C)C=C(O)Cc1cc[c]cc1 + methyl radical ([CH3])	432.3
C-H	[CH]=C(C)C=C(O)Cc1ccc(C)cc1 + hydrogen atom ([H])	454.7
C-H	[CH2]C(=C)C=C(O)Cc1ccc(C)cc1 + hydrogen atom ([H])	373.6
C-H	C=C(C)[C]=C(O)Cc1ccc(C)cc1 + hydrogen atom ([H])	437.6
O-H	C=C(C)C=C([O])Cc1ccc(C)cc1 + hydrogen atom ([H])	318.5
C-H	C=C(C)C=C(O)[CH]c1ccc(C)cc1 + hydrogen atom ([H])	342.7
C-H	C=C(C)C=C(O)Cc1[c]cc(C)cc1 + hydrogen atom ([H])	471.3
C-H	C=C(C)C=C(O)Cc1c[c]c(C)cc1 + hydrogen atom ([H])	470.5
C-H	[CH2]c1ccc(CC(O)=CC(=C)C)cc1 + hydrogen atom ([H])	373.7

## C=C(C)CC(O)=Cc1ccc([N+](=O)[O-])cc1

bond	radicals formed	bond dissociation enthalpy (kJ/mol)
C-C	C=[C]CC(O)=Cc1ccc([N+](=O)[O-])cc1 + methyl radical ([CH3])	424.4
C-C	C=[C]C + [CH2]C(O)=Cc1ccc([N+](=O)[O-])cc1	349.8
C-C	[CH2]C(=C)C + O=[N+]([O-])c1ccc(C=[C]O)cc1	379.4
C-O	C=C(C)C[C]=Cc1ccc([N+](=O)[O-])cc1 + hydroxyl radical ([OH])	463.7
C-C	[CH]=C(O)CC(=C)C + O=[N+]([O-])c1cc[c]cc1	509.0
C-H	[CH]=C(C)CC(O)=Cc1ccc([N+](=O)[O-])cc1 + hydrogen atom ([H])	470.5
C-H	[CH2]C(=C)CC(O)=Cc1ccc([N+](=O)[O-])cc1 + hydrogen atom ([H])	375.5
C-H	C=C(C)[CH]C(O)=Cc1ccc([N+](=O)[O-])cc1 + hydrogen atom ([H])	335.5
O-H	C=C(C)CC([O])=Cc1ccc([N+](=O)[O-])cc1 + hydrogen atom ([H])	334.5
C-H	C=C(C)CC(O)=[C]c1ccc([N+](=O)[O-])cc1 + hydrogen atom ([H])	452.5
C-H	C=C(C)CC(O)=Cc1[c]cc([N+](=O)[O-])cc1 + hydrogen atom ([H])	473.9
C-H	C=C(C)CC(O)=Cc1c[c]c([N+](=O)[O-])cc1 + hydrogen atom ([H])	482.4

## C=C(O)CB(O)O

bond	radicals formed	bond dissociation enthalpy (kJ/mol)
C-O	C=[C]CB(O)O + hydroxyl radical ([OH])	462.3
C-C	C=[C]O + [CH2]B(O)O	420.8
C-B	[CH2]C(=C)O + O[B]O	395.7
B-O	C=C(O)C[B]O + hydroxyl radical ([OH])	635.9
C-H	[CH]=C(O)CB(O)O + hydrogen atom ([H])	474.7
O-H	C=C([O])CB(O)O + hydrogen atom ([H])	345.6
C-H	C=C(O)[CH]B(O)O + hydrogen atom ([H])	348.8
O-H	C=C(O)CB([O])O + hydrogen atom ([H])	486.7